# Geometry (calculated, gas phase, Å, at the energy minimum)

## Sc1cnco1, C3H3NOS

9
Sc1cnco1
H -0.6907 0.9438 1.7741
C -0.2784 0.6961 0.8137
C -0.4118 -0.4597 0.1209
C 0.8068 0.9235 -0.9789
H 1.4179 1.2438 -1.8036
H -0.3008 -2.7116 0.6379
S -1.3386 -1.8982 0.4011
N 0.5093 1.5804 0.0911
O 0.2862 -0.3179 -1.0561

Rotational constants (GHz): 9.573, 2.136, 1.765

## CP(C)CCN[C@H]1N[C@H](N(OC(N)=O)C(F)(F)F)C[C@@H](C(=O)O)O1, C11H20F3N4O5P

44
CP(C)CCN[C@H]1N[C@H](N(OC(N)=O)C(F)(F)F)C[C@@H](C(=O)O)O1
H -2.4474 3.8100 1.2555
C -0.2179 1.8898 0.0965
O 2.5159 -2.8367 -0.5290
C -0.1056 -0.4898 -0.4489
H 1.8476 -0.5544 0.0936
N 0.0590 0.8479 -0.8946
C 0.9261 -2.1355 1.0068
C 0.0490 3.2556 -0.5120
N 3.8780 -2.2915 -2.1803
H -0.5706 -3.3829 2.0011
C -0.4366 -2.3689 1.6423
H -1.2472 1.8303 0.4621
H -0.5000 -1.6966 2.4964
H -0.5073 5.9425 -1.3773
O 1.6363 -2.4216 -2.6076
C -1.5241 -1.9952 0.6488
C 2.5763 -2.5197 -1.8767
O -3.8274 -1.3997 0.6557
H 1.0880 3.3051 -0.8453
C 0.0707 6.0394 -0.4564
O -3.1415 -2.8944 2.1769
H -0.5028 0.9922 -1.7224
O -1.3589 -0.6651 0.2081
H 0.4374 1.7244 0.9499
H 4.0950 -2.2184 -3.1560
C -2.0615 4.6647 0.7021
H -2.3991 5.5689 1.2080
H -1.4938 -2.6781 -0.2120
C 1.1877 -4.4978 0.2383
H 4.5874 -2.6299 -1.5577
N 1.1870 -3.1097 -0.1079
N 0.9538 -0.7954 0.4984
P -0.2238 4.6310 0.6854
F 1.8573 -4.7777 1.3669
H 1.1297 6.0925 -0.7065
H -2.4735 4.6503 -0.3090
F -0.0636 -4.9083 0.4074
H -0.0853 -1.1538 -1.3205
H -0.5857 3.4110 -1.3920
H -4.6611 -1.6005 1.1002
H -0.2046 6.9709 0.0370
F 1.7327 -5.2111 -0.7342
H 1.7227 -2.2466 1.7436
C -2.8980 -2.1474 1.2653

Rotational constants (GHz): 0.303, 0.114, 0.090

## CP(C)CCN[C@H]1N[C@@H](N(OC(N)=O)C(F)(F)F)C[C@@H](C(=O)O)O1, C11H20F3N4O5P

44
CP(C)CCN[C@H]1N[C@@H](N(OC(N)=O)C(F)(F)F)C[C@@H](C(=O)O)O1
N 0.8870 0.0726 1.4851
O -4.4053 1.5362 -0.3506
H 0.6192 2.7719 0.5893
H -2.8720 -1.4434 0.0309
H -0.7366 -0.7178 -2.0278
C -3.5322 1.1566 0.3848
H -3.1685 -0.7000 -1.5530
N -1.0980 -2.7003 -1.6889
F -1.6106 -4.1885 -3.2927
C -0.8036 -4.5369 -0.2187
H 3.0965 4.6853 0.2316
C -2.2228 0.6092 -0.1353
C 4.2381 2.3598 1.5248
F -3.1520 -2.7955 -2.7804
N 0.4364 -4.5345 -0.7410
F -1.4013 -2.1035 -3.8231
H 4.1253 3.2672 2.1210
C 1.4460 2.5394 1.2661
H 0.2782 0.7407 -0.4523
H -4.5171 1.4714 1.9225
H 5.2195 2.3657 1.0518
O -1.2516 -5.2901 0.5963
H 0.7505 -3.7446 -1.2731
H 1.8333 1.2020 2.9198
H 4.0397 3.9518 -1.0814
P 2.9411 2.2313 0.2301
O -3.6356 1.1333 1.7174
H 1.6028 3.4259 1.8881
O -1.6634 -3.5471 -0.6970
H 1.0960 -5.1468 -0.3011
O -1.2575 0.5751 0.8883
C -2.4594 -0.7826 -0.7320
H -0.4081 -1.8392 0.6440
N -0.1154 -1.2528 -0.1339
H 0.1408 1.5862 2.6860
C -1.1063 -1.3185 -1.1950
C -1.8317 -2.9482 -2.8898
H 1.7700 -0.2792 1.1372
C -0.0224 0.0868 0.3844
H -1.9049 1.2908 -0.9348
C 3.1063 3.8966 -0.5226
H 2.2876 4.0640 -1.2215
H 4.1961 1.4941 2.1851
C 1.0658 1.3558 2.1611

Rotational constants (GHz): 0.266, 0.121, 0.104